**Geometry and vibrations, computed (gas phase, Å, at the energy minimum)**

C#CCOB(O)O, C3H5BO3:

12
C3H5BO3
O -2.549 0.246 -0.701
H -2.738 -0.641 -1.007
H 3.343 0.209 -1.604
C 0.640 -0.757 0.776
O -0.627 -0.830 0.137
C 1.701 -0.382 -0.159
H 0.843 -1.745 1.182
H 0.611 -0.041 1.597
C 2.575 -0.071 -0.927
O -0.917 1.495 0.467
H -1.523 2.211 0.273
B -1.359 0.309 -0.036

Vibrational wavenumbers, cm⁻¹: 47, 78, 223, 238, 310, 396, 477, 490, 543, 598, 640, 680, 682, 829, 946, 1006, 1024, 1044, 1137, 1307, 1388, 1449, 1471, 1515, 2180, 3069, 3119, 3465, 3890, 3891
Zero-point energy: 228 kJ/mol
Entropy at 298.15 K (vibrations below 60 cm^-1 counted as 60): 360.1 J/(mol K)
Rotational constants (GHz): 5.422, 1.545, 1.456

C=CCCOB(O)O, C4H9BO3:

17
C4H9BO3
B -1.890 -1.766 -0.113
H -3.730 -1.274 -0.448
C 2.256 2.336 -0.465
H 2.492 3.378 -0.307
C -0.317 0.031 0.181
O -2.182 -3.100 -0.169
H 1.542 -0.384 1.128
H -1.403 -3.638 -0.027
H -0.806 0.472 1.052
H -0.701 0.533 -0.707
C 1.187 0.197 0.274
H 2.606 1.878 -1.381
O -2.885 -0.849 -0.294
H 1.651 -0.217 -0.621
O -0.614 -1.361 0.122
H 1.230 2.129 1.341
C 1.565 1.636 0.434

Vibrational wavenumbers, cm⁻¹: 23, 61, 79, 130, 173, 270, 303, 430, 467, 488, 519, 549, 652, 682, 800, 868, 941, 956, 1001, 1014, 1028, 1033, 1089, 1136, 1187, 1256, 1301, 1322, 1332, 1412, 1441, 1460, 1481, 1497, 1530, 1696, 3037, 3044, 3081, 3104, 3141, 3149, 3237, 3889, 3890
Zero-point energy: 366 kJ/mol
Entropy at 298.15 K (vibrations below 60 cm^-1 counted as 60): 400.4 J/(mol K)
Rotational constants (GHz): 6.516, 0.756, 0.704

C=CCOB(O)O, C3H7BO3:

14
C3H7BO3
O 0.229 1.860 -0.492
C 1.749 -1.189 0.940
O -1.361 1.456 -2.190
H 0.192 -2.276 0.042
H -2.054 0.845 -2.440
C -0.609 -0.405 0.877
H 2.048 -0.290 1.462
B -0.788 1.104 -1.000
O -1.251 0.014 -0.329
H -1.385 -0.868 1.485
H -0.208 0.456 1.412
H 0.440 2.595 -1.068
H 2.515 -1.919 0.722
C 0.482 -1.381 0.580

Vibrational wavenumbers, cm⁻¹: 48, 67, 117, 248, 345, 395, 441, 483, 516, 541, 661, 684, 838, 935, 952, 991, 1005, 1020, 1031, 1120, 1195, 1305, 1317, 1380, 1437, 1458, 1480, 1524, 1697, 3059, 3110, 3146, 3166, 3240, 3889, 3890
Zero-point energy: 291 kJ/mol
Entropy at 298.15 K (vibrations below 60 cm^-1 counted as 60): 366.9 J/(mol K)
Rotational constants (GHz): 5.265, 1.558, 1.374

CC(=O)COB(O)O, C3H7BO4:

15
C3H7BO4
O 0.123 -1.802 -2.162
O -1.630 -0.877 -0.875
C -0.064 1.323 -0.267
H 0.838 -0.137 2.785
H 1.622 -0.444 1.208
H -2.086 -1.663 -1.178
O 0.431 0.263 -1.066
H -1.139 1.448 -0.399
O -0.031 2.078 1.959
H 1.018 -1.628 -2.453
C 0.692 -0.184 1.711
C 0.192 1.145 1.222
H -0.035 -0.959 1.467
H 0.432 2.239 -0.580
B -0.361 -0.802 -1.371

Vibrational wavenumbers, cm⁻¹: 31, 58, 80, 183, 250, 272, 366, 454, 472, 491, 504, 550, 584, 679, 783, 835, 886, 1001, 1009, 1027, 1101, 1155, 1264, 1298, 1376, 1393, 1446, 1454, 1473, 1484, 1504, 1780, 3047, 3065, 3120, 3128, 3170, 3886, 3890
Zero-point energy: 302 kJ/mol
Entropy at 298.15 K (vibrations below 60 cm^-1 counted as 60): 391.4 J/(mol K)
Rotational constants (GHz): 4.261, 1.126, 1.106